## Computed reaction enthalpies from bond strengths (isolated molecules, 298.15 K, bond dissociation enthalpies in kcal/mol, ±0.5 kcal/mol)

c1ccc2c(c1)CC2 + OO → O + OC1Cc2ccccc21: ΔH -64.2 kcal/mol
  broken: H-C in c1ccc2c(c1)CC2 92.8, O-O in OO 50.1
  formed: H-O in O 118.6, C-O in OC1Cc2ccccc21 88.5